Enthalpies of homolysis, computed (isolated molecules, 298.15 K, ±2 kJ/mol):

O=C(Cc1ccco1)C(O)OC(F)(F)F

bond	radicals formed	enthalpy of homolysis (kJ/mol)
C-C	O=[C]C(O)OC(F)(F)F + [CH2]c1ccco1	310.8
C-H	O=C([CH]c1ccco1)C(O)OC(F)(F)F + hydrogen atom, [H]	331.9
C-O	O=C([CH]O)Cc1ccco1 + [O]C(F)(F)F	345.3
C-C	O=[C]Cc1ccco1 + O[CH]OC(F)(F)F	351.6
C-H	O=C(Cc1ccco1)[C](O)OC(F)(F)F + hydrogen atom, [H]	359.7
C-O	O=C([CH]OC(F)(F)F)Cc1ccco1 + hydroxyl radical, [OH]	389.3
C-O	[O]C(O)C(=O)Cc1ccco1 + F[C](F)F	414.7
C-C	[CH2]C(=O)C(O)OC(F)(F)F + [c]1ccco1	441.4
O-H	[O]C(OC(F)(F)F)C(=O)Cc1ccco1 + hydrogen atom, [H]	444.2
C-H	O=C(Cc1cc[c]o1)C(O)OC(F)(F)F + hydrogen atom, [H]	503.3
C-H	O=C(Cc1c[c]co1)C(O)OC(F)(F)F + hydrogen atom, [H]	503.3
C-H	O=C(Cc1[c]cco1)C(O)OC(F)(F)F + hydrogen atom, [H]	504.2
C-F	O=C(Cc1ccco1)C(O)O[C](F)F + fluorine atom, [F]	536.8

CC(C#N)c1ccc(F)cc1

bond	radicals formed	enthalpy of homolysis (kJ/mol)
C-C	methyl radical, [CH3] + N#C[CH]c1ccc(F)cc1	299.5
C-H	C[C](C#N)c1ccc(F)cc1 + hydrogen atom, [H]	337.6
C-C	C[CH]C#N + Fc1cc[c]cc1	392.9
C-H	[CH2]C(C#N)c1ccc(F)cc1 + hydrogen atom, [H]	433.4
C-C	C[CH]c1ccc(F)cc1 + [C]#N	446.5
C-H	CC(C#N)c1[c]cc(F)cc1 + hydrogen atom, [H]	472.7
C-H	CC(C#N)c1c[c]c(F)cc1 + hydrogen atom, [H]	483.0
C-F	CC(C#N)c1cc[c]cc1 + fluorine atom, [F]	529.4

c1cnc2ncc(CNc3cccc4ccccc34)cc2c1

bond	radicals formed	enthalpy of homolysis (kJ/mol)
C-N	[CH2]c1cnc2ncccc2c1 + [NH]c1cccc2ccccc12	237.7
C-H	[CH](Nc1cccc2ccccc12)c1cnc2ncccc2c1 + hydrogen atom, [H]	329.1
N-H	c1cnc2ncc(C[N]c3cccc4ccccc34)cc2c1 + hydrogen atom, [H]	359.0
C-C	[c]1cnc2ncccc2c1 + [CH2]Nc1cccc2ccccc12	401.6
C-N	[NH]Cc1cnc2ncccc2c1 + [c]1cccc2ccccc12	423.0
C-H	[c]1nc2ncccc2cc1CNc1cccc2ccccc12 + hydrogen atom, [H]	437.9
C-H	[c]1ccc2cc(CNc3cccc4ccccc34)cnc2n1 + hydrogen atom, [H]	442.2
C-H	[c]1cccc2cccc(NCc3cnc4ncccc4c3)c12 + hydrogen atom, [H]	462.8
C-H	[c]1ccnc2ncc(CNc3cccc4ccccc34)cc12 + hydrogen atom, [H]	469.9
C-H	[c]1cc(NCc2cnc3ncccc3c2)c2ccccc2c1 + hydrogen atom, [H]	471.4
C-H	[c]1ccc2cccc(NCc3cnc4ncccc4c3)c2c1 + hydrogen atom, [H]	471.9
C-H	[c]1ccc2ccccc2c1NCc1cnc2ncccc2c1 + hydrogen atom, [H]	471.9
C-H	[c]1ccc2c(NCc3cnc4ncccc4c3)cccc2c1 + hydrogen atom, [H]	472.3
C-H	[c]1c(CNc2cccc3ccccc23)cnc2ncccc12 + hydrogen atom, [H]	472.8
C-H	[c]1cccc2c(NCc3cnc4ncccc4c3)cccc12 + hydrogen atom, [H]	473.0
C-H	[c]1cnc2ncc(CNc3cccc4ccccc34)cc2c1 + hydrogen atom, [H]	475.1
C-H	[c]1ccc(NCc2cnc3ncccc3c2)c2ccccc12 + hydrogen atom, [H]	476.9

CC(C)c1nnc(S)s1

bond	radicals formed	enthalpy of homolysis (kJ/mol)
C-C	methyl radical, [CH3] + C[CH]c1nnc(S)s1	320.7
S-H	CC(C)c1nnc([S])s1 + hydrogen atom, [H]	341.8
C-H	C[C](C)c1nnc(S)s1 + hydrogen atom, [H]	356.6
C-S	CC(C)c1nn[c]s1 + sulfanyl radical, [SH]	369.8
C-H	[CH2]C(C)c1nnc(S)s1 + hydrogen atom, [H]	426.9
C-C	isopropyl radical, C[CH]C + Sc1nn[c]s1	441.1

SC1CCC(S)CC1

bond	radicals formed	enthalpy of homolysis (kJ/mol)
C-S	sulfanyl radical, [SH] + SC1CC[CH]CC1	313.1
S-H	[S]C1CCC(S)CC1 + hydrogen atom, [H]	367.4
C-H	S[C]1CCC(S)CC1 + hydrogen atom, [H]	390.1
C-H	SC1[CH]CC(S)CC1 + hydrogen atom, [H]	416.8

O=C(O)C1COC(O)C1

bond	radicals formed	enthalpy of homolysis (kJ/mol)
C-C	O=[C]O + OC1C[CH]CO1	378.7
C-H	O=C(O)[C]1COC(O)C1 + hydrogen atom, [H]	380.2
C-H	O=C(O)C1[CH]OC(O)C1 + hydrogen atom, [H]	388.0
C-H	O=C(O)C1CO[C](O)C1 + hydrogen atom, [H]	406.0
C-O	O=C(O)C1C[CH]OC1 + hydroxyl radical, [OH]	416.5
C-H	O=C(O)C1[CH]C(O)OC1 + hydrogen atom, [H]	427.7
O-H	[O]C1CC(C(=O)O)CO1 + hydrogen atom, [H]	445.2
C-O	O=[C]C1COC(O)C1 + hydroxyl radical, [OH]	458.9
O-H	[O]C(=O)C1COC(O)C1 + hydrogen atom, [H]	459.1